Conformers, computed (isolated molecules, atoms numbered as in the SMILES, hydrogens last, machine-learned potential, ±0.004 eV)

N#CN1C[C@H]1c1cccs1:

| conformer | shape | energy above the lowest (eV) |
| --- | --- | --- |
| 1 | C4-C5-C6-C7 66° | 0.000 |
| 2 | C4-C5-C6-C7 172° | 0.009 |
| 3 | C4-C5-C6-C7 -10° | 0.013 |

CC/C=C/C=C/CCO:

| conformer | shape | energy above the lowest (eV) |
| --- | --- | --- |
| 1 | C1-C2-C3-C4 -120°; C3-C4-C5-C6 179°; C5-C6-C7-C8 -107°; C6-C7-C8-O9 63°; C7-C8-O9-H23 -49° | 0.000 |
| 2 | C1-C2-C3-C4 -117°; C3-C4-C5-C6 -179°; C5-C6-C7-C8 108°; C6-C7-C8-O9 -63°; C7-C8-O9-H23 50° | 0.000 |
| 3 | C1-C2-C3-C4 -1°; C3-C4-C5-C6 179°; C5-C6-C7-C8 -108°; C6-C7-C8-O9 63°; C7-C8-O9-H23 -48° | 0.005 |
| 4 | C1-C2-C3-C4 -118°; C3-C4-C5-C6 -180°; C5-C6-C7-C8 111°; C6-C7-C8-O9 62°; C7-C8-O9-H23 -70° | 0.066 |
| 5 | C1-C2-C3-C4 -119°; C3-C4-C5-C6 179°; C5-C6-C7-C8 -116°; C6-C7-C8-O9 -175°; C7-C8-O9-H23 -64° | 0.068 |

CC/C=C/C=C\CCO:

| conformer | shape | energy above the lowest (eV) |
| --- | --- | --- |
| 1 | C1-C2-C3-C4 -120°; C3-C4-C5-C6 179°; C5-C6-C7-C8 98°; C6-C7-C8-O9 -64°; C7-C8-O9-H23 53° | 0.000 |
| 2 | C1-C2-C3-C4 2°; C3-C4-C5-C6 -178°; C5-C6-C7-C8 -98°; C6-C7-C8-O9 64°; C7-C8-O9-H23 -53° | 0.001 |
| 3 | C1-C2-C3-C4 -117°; C3-C4-C5-C6 -179°; C5-C6-C7-C8 -98°; C6-C7-C8-O9 64°; C7-C8-O9-H23 -53° | 0.002 |
| 4 | C1-C2-C3-C4 116°; C3-C4-C5-C6 179°; C5-C6-C7-C8 86°; C6-C7-C8-O9 59°; C7-C8-O9-H23 -65° | 0.068 |
| 5 | C1-C2-C3-C4 -119°; C3-C4-C5-C6 179°; C5-C6-C7-C8 105°; C6-C7-C8-O9 176°; C7-C8-O9-H23 180° | 0.076 |

CC/C=C\C=C/CCO:

| conformer | shape | energy above the lowest (eV) |
| --- | --- | --- |
| 1 | C1-C2-C3-C4 -113°; C3-C4-C5-C6 -179°; C5-C6-C7-C8 -97°; C6-C7-C8-O9 64°; C7-C8-O9-H23 -53° | 0.000 |
| 2 | C1-C2-C3-C4 -115°; C3-C4-C5-C6 -179°; C5-C6-C7-C8 86°; C6-C7-C8-O9 59°; C7-C8-O9-H23 -66° | 0.061 |
| 3 | C1-C2-C3-C4 -119°; C3-C4-C5-C6 180°; C5-C6-C7-C8 -85°; C6-C7-C8-O9 -59°; C7-C8-O9-H23 65° | 0.062 |
| 4 | C1-C2-C3-C4 118°; C3-C4-C5-C6 179°; C5-C6-C7-C8 -93°; C6-C7-C8-O9 -177°; C7-C8-O9-H23 -179° | 0.070 |
| 5 | C1-C2-C3-C4 111°; C3-C4-C5-C6 -180°; C5-C6-C7-C8 -107°; C6-C7-C8-O9 -174°; C7-C8-O9-H23 -65° | 0.075 |

NN[C@H]1C[C@@H](C#Cc2cnccc2S(N)(=O)=O)CCS1:

| conformer | shape | energy above the lowest (eV) |
| --- | --- | --- |
| 1 | H21-N1-N2-C3 -86°; N1-N2-C3-C4 176°; C12-C13-S14-N15 121°; C13-S14-N15-H31 -123°; N2 on C3 equatorial; C6 on C5 equatorial | 0.000 |
| 2 | H21-N1-N2-C3 -157°; N1-N2-C3-C4 170°; C12-C13-S14-N15 -121°; C13-S14-N15-H31 -104°; N2 on C3 equatorial; C6 on C5 equatorial | 0.025 |
| 3 | H21-N1-N2-C3 -34°; N1-N2-C3-C4 66°; C12-C13-S14-N15 -120°; C13-S14-N15-H31 125°; N2 on C3 equatorial; C6 on C5 equatorial | 0.104 |
| 4 | H21-N1-N2-C3 84°; N1-N2-C3-C4 171°; C12-C13-S14-N15 0°; C13-S14-N15-H31 116°; N2 on C3 equatorial; C6 on C5 equatorial | 0.107 |
| 5 | H21-N1-N2-C3 -151°; N1-N2-C3-C4 72°; C12-C13-S14-N15 121°; C13-S14-N15-H31 -125°; N2 on C3 equatorial; C6 on C5 equatorial | 0.114 |

CC(=O)CCC(C)(C)N[C@H](C)Cc1conn1:

| conformer | shape | energy above the lowest (eV) |
| --- | --- | --- |
| 1 | C1-C2-C4-C5 -180°; C2-C4-C5-C6 -173°; C4-C5-C6-C7 -59°; C5-C6-N9-C10 179°; C6-N9-C10-C11 -131° | 0.000 |
| 2 | C1-C2-C4-C5 179°; C2-C4-C5-C6 -173°; C4-C5-C6-C7 -58°; C5-C6-N9-C10 60°; C6-N9-C10-C11 -129° | 0.009 |
| 3 | C1-C2-C4-C5 -130°; C2-C4-C5-C6 76°; C4-C5-C6-C7 179°; C5-C6-N9-C10 -99°; C6-N9-C10-C11 -167° | 0.018 |
| 4 | C1-C2-C4-C5 161°; C2-C4-C5-C6 -88°; C4-C5-C6-C7 55°; C5-C6-N9-C10 -55°; C6-N9-C10-C11 -137° | 0.021 |
| 5 | C1-C2-C4-C5 -176°; C2-C4-C5-C6 91°; C4-C5-C6-C7 -61°; C5-C6-N9-C10 -177°; C6-N9-C10-C11 -141° | 0.028 |